Computed electron affinities of radicals (gas phase, 298.15 K, ±0.5 kcal/mol)

| radical | anion | electron affinity (kcal/mol) |
| --- | --- | --- |
| N#C[CH]c1ccc([N+](=O)[O-])cc1 | N#C[CH-]c1ccc([N+](=O)[O-])cc1 | 66.8 |